# Bond dissociation enthalpy by substituent, computed (gas phase, 298.15 K, ±0.5 kcal/mol)

| substituent | molecule | product | bond dissociation enthalpy (kcal/mol) |
| --- | --- | --- | --- |
| 4-aminophenyl | Nc1ccc(CC(=S)OCCCl)cc1 | [CH2]c1ccc(N)cc1 + S=[C]OCCCl | 77.7 |
| cyano | N#CCC(=S)OCCCl | [CH2]C#N + S=[C]OCCCl | 79.7 |
| trifluoromethyl | FC(F)(F)CC(=S)OCCCl | [CH2]C(F)(F)F + S=[C]OCCCl | 89.3 |
| tert-butyl | CC(C)(C)CC(=S)OCCCl | [CH2]C(C)(C)C + S=[C]OCCCl | 90.8 |
| H | CC(=S)OCCCl | [CH3] + S=[C]OCCCl | 90.9 |
| allyl | C=CCCC(=S)OCCCl | [CH2]CC=C + S=[C]OCCCl | 91.0 |
| methoxymethyl | COCCC(=S)OCCCl | [CH2]COC + S=[C]OCCCl | 91.3 |

| substituent | molecule | product | bond dissociation enthalpy (kcal/mol) |
| --- | --- | --- | --- |
| acetamido | COC(CNC(C)=O)(OC)P(C)C | COC([CH]NC(C)=O)(OC)P(C)C + [H] | 90.0 |
| hydroxy | COC(CO)(OC)P(C)C | COC([CH]O)(OC)P(C)C + [H] | 93.0 |
| methoxy | COCC(OC)(OC)P(C)C | CO[CH]C(OC)(OC)P(C)C + [H] | 93.4 |
| oxiranyl | COC(CC1CO1)(OC)P(C)C | COC([CH]C1CO1)(OC)P(C)C + [H] | 94.2 |
| silyl | COC(C[SiH3])(OC)P(C)C | COC([CH][SiH3])(OC)P(C)C + [H] | 96.1 |
| chloromethyl | COC(CCCl)(OC)P(C)C | COC([CH]CCl)(OC)P(C)C + [H] | 96.3 |
| cyclobutyl | COC(CC1CCC1)(OC)P(C)C | COC([CH]C1CCC1)(OC)P(C)C + [H] | 96.8 |
| H | COC(C)(OC)P(C)C | [CH2]C(OC)(OC)P(C)C + [H] | 100.3 |

| substituent | molecule | product | bond dissociation enthalpy (kcal/mol) |
| --- | --- | --- | --- |
| vinyl | C=CCC(O)CP(C)(C)=O | C=C[CH]C(O)CP(C)(C)=O + [H] | 89.6 |
| carboxy | CP(C)(=O)CC(O)CC(=O)O | CP(C)(=O)CC(O)[CH]C(=O)O + [H] | 95.4 |
| methoxycarbonyl | COC(=O)CC(O)CP(C)(C)=O | COC(=O)[CH]C(O)CP(C)(C)=O + [H] | 95.4 |
| methoxy | COCC(O)CP(C)(C)=O | CO[CH]C(O)CP(C)(C)=O + [H] | 96.2 |
| aminomethyl | CP(C)(=O)CC(O)CCN | CP(C)(=O)CC(O)[CH]CN + [H] | 97.8 |
| bromo | CP(C)(=O)CC(O)CBr | CP(C)(=O)CC(O)[CH]Br + [H] | 100.0 |
| trifluoromethyl | CP(C)(=O)CC(O)CC(F)(F)F | CP(C)(=O)CC(O)[CH]C(F)(F)F + [H] | 102.6 |
| H | CC(O)CP(C)(C)=O | [CH2]C(O)CP(C)(C)=O + [H] | 102.9 |